**Bonds broken and formed, computed (isolated molecules, 298.15 K, bond dissociation enthalpies in kJ/mol, from a machine-learned potential, ±2 kJ/mol)**

CCc1cccc(C=CCN)c1 + ammonia (N) -> methylamine (CN) + Cc1cccc(C=CCN)c1; broken C-C in CCc1cccc(C=CCN)c1 324.2, N-H in ammonia (N) 448.6; formed C-N in methylamine (CN) 352.4, C-H in Cc1cccc(C=CCN)c1 374.4; ΔH 772.8 - 726.8 = 46.0 kJ/mol